# Conformers of NN(CO)[C@@H]1[C@H](/C=C/c2ccoc2)CS[C@@H]2NCC[C@@]21Cl (calculated, isolated molecules, atoms numbered as in the SMILES, hydrogens last, ±0.4 kJ/mol)

| conformer | shape | energy above the lowest (kJ/mol) |
| --- | --- | --- |
| 1 | H22-N1-N2-C3 89°; N1-N2-C3-O4 47°; N2-C3-O4-H26 71°; N1-N2-C5-C6 78°; C5-C6-C7-C8 116°; hydrogen bond N1-H···O4 2.27 Å | 0.00 |
| 2 | H22-N1-N2-C3 20°; N1-N2-C3-O4 -54°; N2-C3-O4-H26 -64°; N1-N2-C5-C6 16°; C5-C6-C7-C8 101°; hydrogen bond N1-H···O4 2.30 Å | 8.83 |
| 3 | H22-N1-N2-C3 79°; N1-N2-C3-O4 54°; N2-C3-O4-H26 90°; N1-N2-C5-C6 -159°; C5-C6-C7-C8 -132°; hydrogen bond N1-H···O4 2.28 Å | 9.74 |
| 4 | H22-N1-N2-C3 32°; N1-N2-C3-O4 -77°; N2-C3-O4-H26 -47°; N1-N2-C5-C6 -70°; C5-C6-C7-C8 115°; N2 on C5 equatorial; C7 on C6 axial; N17 on C16 equatorial; C19 on C20 axial; Cl21 on C20 equatorial | 12.43 |
| 5 | H22-N1-N2-C3 79°; N1-N2-C3-O4 -159°; N2-C3-O4-H26 56°; N1-N2-C5-C6 103°; C5-C6-C7-C8 95°; N2 on C5 equatorial; C7 on C6 axial; N17 on C16 equatorial; C19 on C20 axial; Cl21 on C20 equatorial | 17.59 |